**Conformers (computed, isolated molecules, atoms numbered as in the SMILES, hydrogens last, machine-learned potential, ±0.004 eV)**

**NC(=O)[C@H]1CCC[C@H]2OCNCC[C@@H]21**

conformer: shape | relative energy (eV)
- 1: H15-N1-C2-O3 3°; N1-C2-C4-C5 106°; C2 on C4 equatorial; O9 on C8 equatorial; C13 on C14 equatorial | 0.000
- 2: H15-N1-C2-O3 -171°; N1-C2-C4-C5 -70°; C2 on C4 equatorial; O9 on C8 equatorial; C13 on C14 equatorial | 0.045
- 3: H15-N1-C2-O3 -178°; N1-C2-C4-C5 111°; C2 on C4 equatorial; O9 on C8 equatorial; C13 on C14 equatorial | 0.048

**NC(=O)[C@H]1CCC[C@@H]2OCNCC[C@H]21**

- 1: H15-N1-C2-O3 176°; N1-C2-C4-C5 116°; C2 on C4 axial; O9 on C8 equatorial; C13 on C14 equatorial | 0.000
- 2: H15-N1-C2-O3 5°; N1-C2-C4-C5 94°; C2 on C4 axial; O9 on C8 equatorial; C13 on C14 equatorial | 0.005
- 3: H15-N1-C2-O3 7°; N1-C2-C4-C5 84°; C2 on C4 axial; O9 on C8 equatorial; C13 on C14 equatorial | 0.074
- 4: H15-N1-C2-O3 172°; N1-C2-C4-C5 91°; C2 on C4 axial; O9 on C8 equatorial; C13 on C14 equatorial | 0.092